# Enthalpies of homolysis, calculated (gas phase, 298.15 K, ±3 kJ/mol)

## CCc1ccncc1C=CNc1nnnn1C(C)(C)C(C)C

| bond | radicals formed | enthalpy of homolysis (kJ/mol) |
| --- | --- | --- |
| C-C | [CH3] + [CH2]c1ccncc1C=CNc1nnnn1C(C)(C)C(C)C | 328.3 |
| C-C | [CH2]C + CC(C)C(C)(C)n1nnnc1NC=Cc1[c]ccnc1 | 432.3 |
| C-C | CCc1[c]cncc1 + [CH]=CNc1nnnn1C(C)(C)C(C)C | 502.9 |
| C-N | [CH]=Cc1cnccc1CC + CC(C)C(C)(C)n1nnnc1[NH] | 378.3 |
| C-N | CCc1ccncc1C=C[NH] + CC(C)C(C)(C)n1[c]nnn1 | 384.9 |
| C-N | CCc1ccncc1C=CNC1=NN=N[N]1 + C[C](C)C(C)C | 328.1 |
| C-C | CCc1ccncc1C=CNc1nnnn1[C](C)C(C)C + [CH3] | 351.0 |
| C-C | CCc1ccncc1C=CNc1nnnn1[C](C)C + C[CH]C | 340.1 |
| C-C | C[CH]C(C)(C)n1nnnc1NC=Cc1cnccc1CC + [CH3] | 356.6 |
| C-H | [CH2]Cc1ccncc1C=CNc1nnnn1C(C)(C)C(C)C + [H] | 427.5 |
| C-H | C[CH]c1ccncc1C=CNc1nnnn1C(C)(C)C(C)C + [H] | 372.5 |
| C-H | CCc1[c]cncc1C=CNc1nnnn1C(C)(C)C(C)C + [H] | 471.9 |
| C-H | CCc1c[c]ncc1C=CNc1nnnn1C(C)(C)C(C)C + [H] | 450.1 |
| C-H | CCc1ccn[c]c1C=CNc1nnnn1C(C)(C)C(C)C + [H] | 428.2 |
| C-H | CCc1ccncc1[C]=CNc1nnnn1C(C)(C)C(C)C + [H] | 445.5 |
| C-H | CCc1ccncc1C=[C]Nc1nnnn1C(C)(C)C(C)C + [H] | 465.4 |
| N-H | CCc1ccncc1C=C[N]c1nnnn1C(C)(C)C(C)C + [H] | 327.5 |
| C-H | [CH2]C(C)(C(C)C)n1nnnc1NC=Cc1cnccc1CC + [H] | 431.7 |
| C-H | CCc1ccncc1C=CNc1nnnn1C(C)(C)[C](C)C + [H] | 385.9 |
| C-H | [CH2]C(C)C(C)(C)n1nnnc1NC=Cc1cnccc1CC + [H] | 424.6 |

## CCc1ccncc1SCC1CCCCC2SSCCC(C)C2C1

| bond | radicals formed | enthalpy of homolysis (kJ/mol) |
| --- | --- | --- |
| C-C | [CH3] + [CH2]c1ccncc1SCC1CCCCC2SSCCC(C)C2C1 | 327.8 |
| C-C | [CH2]C + CC1CCSSC2CCCCC(CSc3[c]ccnc3)CC12 | 428.0 |
| C-S | CCc1[c]cncc1 + CC1CCSSC2CCCCC(C[S])CC12 | 370.8 |
| C-S | CCc1ccncc1[S] + [CH2]C1CCCCC2SSCCC(C)C2C1 | 289.0 |
| C-C | [CH2]Sc1cnccc1CC + CC1CCSSC2CCCC[CH]CC12 | 333.8 |
| C-C | CCc1ccncc1SCC1CCCCC2SSCC[CH]C2C1 + [CH3] | 350.6 |
| C-H | [CH2]Cc1ccncc1SCC1CCCCC2SSCCC(C)C2C1 + [H] | 427.4 |
| C-H | C[CH]c1ccncc1SCC1CCCCC2SSCCC(C)C2C1 + [H] | 364.8 |
| C-H | CCc1[c]cncc1SCC1CCCCC2SSCCC(C)C2C1 + [H] | 469.5 |
| C-H | CCc1c[c]ncc1SCC1CCCCC2SSCCC(C)C2C1 + [H] | 450.4 |
| C-H | CCc1ccn[c]c1SCC1CCCCC2SSCCC(C)C2C1 + [H] | 440.6 |
| C-H | CCc1ccncc1S[CH]C1CCCCC2SSCCC(C)C2C1 + [H] | 389.3 |
| C-H | CCc1ccncc1SC[C]1CCCCC2SSCCC(C)C2C1 + [H] | 378.2 |
| C-H | CCc1ccncc1SCC1[CH]CCCC2SSCCC(C)C2C1 + [H] | 395.0 |
| C-H | CCc1ccncc1SCC1C[CH]CCC2SSCCC(C)C2C1 + [H] | 385.6 |
| C-H | CCc1ccncc1SCC1CC[CH]CC2SSCCC(C)C2C1 + [H] | 390.9 |
| C-H | CCc1ccncc1SCC1CCC[CH]C2SSCCC(C)C2C1 + [H] | 390.9 |
| C-H | CCc1ccncc1SCC1CCCC[C]2SSCCC(C)C2C1 + [H] | 365.5 |
| C-H | CCc1ccncc1SCC1CCCCC2SS[CH]CC(C)C2C1 + [H] | 388.9 |
| C-H | CCc1ccncc1SCC1CCCCC2SSC[CH]C(C)C2C1 + [H] | 397.7 |
| C-H | CCc1ccncc1SCC1CCCCC2SSCC[C](C)C2C1 + [H] | 387.8 |
| C-H | [CH2]C1CCSSC2CCCCC(CSc3cnccc3CC)CC12 + [H] | 423.5 |
| C-H | CCc1ccncc1SCC1CCCCC2SSCCC(C)[C]2C1 + [H] | 352.9 |
| C-H | CCc1ccncc1SCC1[CH]C2C(C)CCSSC2CCCC1 + [H] | 391.7 |